**Calculated reaction thermochemistry (isolated molecules, 298.15 K, ±0.03 eV)**

reaction,heat of reaction (eV),ΔG (eV)
FC(F)(F)C1COC(Br)C1 ⇌ FC(F)(F)C1C=COC1 + Br (hydrogen bromide),0.760,0.279
FC(F)(F)C1COC(Br)C1 + N (ammonia) ⇌ NC1CC(C(F)(F)F)CO1 + Br (hydrogen bromide),0.038,0.065
FC(F)(F)C1COC(C2CC2)C1 + [H][H] (hydrogen) ⇌ CC(C)C1CC(C(F)(F)F)CO1,-1.651,-1.300
FC(F)(F)C1COC(C2CC2)C1 + [H][H] (hydrogen) ⇌ CCCC1CC(C(F)(F)F)CO1,-1.579,-1.244
FC(F)(F)C1COC(Cc2ccccc2)C1 + C (methane) ⇌ CC1COC(Cc2ccccc2)C1 + FC(F)F (fluoroform),0.380,0.293
FC(F)(F)C1COC(Cc2ccccc2)C1 + ClCl (chlorine) ⇌ FC(F)(F)C1COC(Cc2ccccc2)C1Cl + Cl (hydrogen chloride),-1.234,-1.204
FC(F)(F)C1COC(S)C1 + ClCl (chlorine) ⇌ FC(F)(F)C1CC(S)OC1Cl + Cl (hydrogen chloride),-1.320,-1.288
FC(F)(F)C1COC(S)C1 + C (methane) ⇌ CC1COC(S)C1 + FC(F)F (fluoroform),0.374,0.293